## Calculated conformers (isolated molecules, atoms numbered as in the SMILES, hydrogens last, machine-learned potential, ±0.1 kcal/mol)

### Cl[C@H]1CCC[C@@H]1c1ccccc1

{"conformer": "1", "shape": "C5-C6-C7-C8 158°", "delta_e_kcal_per_mol": 0.00}
{"conformer": "2", "shape": "C5-C6-C7-C8 -56°", "delta_e_kcal_per_mol": 0.31}
{"conformer": "3", "shape": "C5-C6-C7-C8 -60°", "delta_e_kcal_per_mol": 0.33}

### C=CCC(N)(N)O

{"conformer": "1", "shape": "C1-C2-C3-C4 -114°; C2-C3-C4-N5 178°; C3-C4-N5-H13 61°; C3-C4-N6-H15 -48°; C3-C4-O7-H17 163°", "delta_e_kcal_per_mol": 0.00}
{"conformer": "2", "shape": "C1-C2-C3-C4 119°; C2-C3-C4-N5 62°; C3-C4-N5-H13 65°; C3-C4-N6-H15 64°; C3-C4-O7-H17 168°", "delta_e_kcal_per_mol": 0.43}
{"conformer": "3", "shape": "C1-C2-C3-C4 -116°; C2-C3-C4-N5 -63°; C3-C4-N5-H13 -179°; C3-C4-N6-H15 -55°; C3-C4-O7-H17 -76°", "delta_e_kcal_per_mol": 1.45}
{"conformer": "4", "shape": "C1-C2-C3-C4 -117°; C2-C3-C4-N5 60°; C3-C4-N5-H13 -171°; C3-C4-N6-H15 -63°; C3-C4-O7-H17 -75°", "delta_e_kcal_per_mol": 1.52}
{"conformer": "5", "shape": "C1-C2-C3-C4 23°; C2-C3-C4-N5 54°; C3-C4-N5-H13 -48°; C3-C4-N6-H15 180°; C3-C4-O7-H17 167°", "delta_e_kcal_per_mol": 2.85}

### CP(C)[C@H]1CS1

{"conformer": "1", "shape": "C1-P2-C4-C5 -37°", "delta_e_kcal_per_mol": 0.00}
{"conformer": "2", "shape": "C1-P2-C4-C5 -154°", "delta_e_kcal_per_mol": 0.21}
{"conformer": "3", "shape": "C1-P2-C4-C5 78°", "delta_e_kcal_per_mol": 1.81}

### NC(=O)[C@H]1C[C@H](C(F)F)S[C@@H]1Br

{"conformer": "1", "shape": "H13-N1-C2-O3 168°; N1-C2-C4-C5 178°; C5-C6-C7-F8 178°", "delta_e_kcal_per_mol": 0.00}
{"conformer": "2", "shape": "H13-N1-C2-O3 -166°; N1-C2-C4-C5 130°; C5-C6-C7-F8 -49°", "delta_e_kcal_per_mol": 0.44}
{"conformer": "3", "shape": "H13-N1-C2-O3 -165°; N1-C2-C4-C5 -100°; C5-C6-C7-F8 179°", "delta_e_kcal_per_mol": 0.68}
{"conformer": "4", "shape": "H13-N1-C2-O3 5°; N1-C2-C4-C5 175°; C5-C6-C7-F8 -53°", "delta_e_kcal_per_mol": 1.18}

### NC(=O)[C@H]1C[C@@H](C(F)F)S[C@H]1Br

{"conformer": "1", "shape": "H13-N1-C2-O3 9°; N1-C2-C4-C5 3°; C5-C6-C7-F8 -59°", "delta_e_kcal_per_mol": 0.00}
{"conformer": "2", "shape": "H13-N1-C2-O3 -167°; N1-C2-C4-C5 179°; C5-C6-C7-F8 -61°", "delta_e_kcal_per_mol": 0.28}
{"conformer": "3", "shape": "H13-N1-C2-O3 11°; N1-C2-C4-C5 -3°; C5-C6-C7-F8 -65°", "delta_e_kcal_per_mol": 1.27}
{"conformer": "4", "shape": "H13-N1-C2-O3 -13°; N1-C2-C4-C5 -167°; C5-C6-C7-F8 179°", "delta_e_kcal_per_mol": 1.92}
{"conformer": "5", "shape": "H13-N1-C2-O3 -13°; N1-C2-C4-C5 161°; C5-C6-C7-F8 -178°", "delta_e_kcal_per_mol": 2.15}

### CC(=O)O/N=C(/C(=O)C=O)[C@H]1C[C@H](C(F)(F)F)S1

{"conformer": "1", "shape": "C1-C2-O4-N5 -1°; C2-O4-N5-C6 -180°; N5-C6-C7-O8 -46°; C6-C7-C9-O10 -11°; N5-C6-C11-C12 63°", "delta_e_kcal_per_mol": 0.00}
{"conformer": "2", "shape": "C1-C2-O4-N5 -178°; C2-O4-N5-C6 -178°; N5-C6-C7-O8 -145°; C6-C7-C9-O10 34°; N5-C6-C11-C12 123°", "delta_e_kcal_per_mol": 0.07}
{"conformer": "3", "shape": "C1-C2-O4-N5 -180°; C2-O4-N5-C6 179°; N5-C6-C7-O8 63°; C6-C7-C9-O10 15°; N5-C6-C11-C12 82°", "delta_e_kcal_per_mol": 0.42}
{"conformer": "4", "shape": "C1-C2-O4-N5 2°; C2-O4-N5-C6 -177°; N5-C6-C7-O8 -49°; C6-C7-C9-O10 -6°; N5-C6-C11-C12 -47°", "delta_e_kcal_per_mol": 1.79}